Isomers, computed (gas phase, 298.15 K, from a machine-learned potential, ±1.7 kJ/mol)

C5H12N2O2S

isomer: ΔH relative to the lowest isomer listed (kJ/mol)
- CN(C)CNC(=O)OCS: 0.0
- CN(C)C/C(=N/O)[S@](C)=O: 291.0

C16H17F2N3O2S

- NC[C@]1(C(=O)[C@H](F)c2cc3c[nH]cc3cc2/C=N\O)C[C@H](F)CS1: 6.7
- NC[C@]1(C(=O)[C@H](F)c2cc3c[nH]cc3cc2/C=N/O)C[C@@H](F)CS1: 0.0
- NC[C@]1(C(=O)[C@H](F)c2cc3c[nH]cc3cc2/C=N\O)C[C@@H](F)CS1: 20.0
- NC[C@]1(C(=O)[C@@H](F)c2cc3c[nH]cc3cc2/C=N/O)C[C@H](F)CS1: 2.2